Molecules relaxed and distorted, computed positions (Å). Atoms in the order of the SMILES, hydrogens last

# C=C(/C=C/c1ccncc1)OC(C)=O

4.418 eV higher:
Positions:
C1 -2.520 1.484 1.822
C2 -1.393 1.044 1.354
C3 -1.184 0.625 0.069
C4 0.039 0.024 -0.398
C5 0.335 -0.240 -1.738
C6 1.641 -0.698 -2.069
C7 1.838 -1.323 -3.314
N8 0.942 -1.378 -4.273
C9 -0.221 -1.192 -3.940
C10 -0.719 -0.503 -2.789
O11 -0.190 1.212 2.370
C12 0.184 0.147 2.999
C13 1.292 0.426 3.750
O14 -0.421 -0.876 2.932
H15 -3.474 1.546 1.168
H16 -2.686 1.880 2.785
H17 -2.007 0.475 -0.558
H18 0.985 0.433 0.288
H19 2.392 -0.531 -1.474
H20 2.885 -1.540 -3.749
H21 -0.963 -1.585 -4.635
H22 -1.584 -0.497 -2.389
H23 1.748 -0.462 4.302
H24 1.250 1.271 4.332
H25 2.087 0.482 2.988

Relaxed:
Positions:
C1 -2.562 1.507 1.847
C2 -1.380 1.072 1.406
C3 -1.149 0.525 0.083
C4 0.057 0.170 -0.385
C5 0.325 -0.387 -1.711
C6 1.637 -0.685 -2.077
C7 1.897 -1.216 -3.334
N8 0.955 -1.469 -4.242
C9 -0.304 -1.184 -3.888
C10 -0.666 -0.654 -2.660
O11 -0.261 1.209 2.227
C12 0.124 0.091 2.908
C13 1.371 0.366 3.689
O14 -0.470 -0.948 2.859
H15 -3.427 1.458 1.205
H16 -2.668 1.911 2.841
H17 -2.035 0.423 -0.529
H18 0.923 0.300 0.252
H19 2.452 -0.504 -1.388
H20 2.913 -1.450 -3.625
H21 -1.063 -1.394 -4.630
H22 -1.709 -0.460 -2.456
H23 1.593 -0.485 4.323
H24 1.248 1.266 4.286
H25 2.196 0.537 2.999

# C=C/C=C(\C=O)C(=O)Br

Relaxed:
Positions:
C1 -1.509 -1.095 1.945
C2 -0.654 -0.232 1.373
C3 -0.295 -0.404 -0.015
C4 0.542 0.367 -0.751
C5 1.258 1.571 -0.238
O6 1.166 1.987 0.895
C7 0.829 0.076 -2.171
O8 1.557 0.709 -2.865
Br9 -0.074 -1.486 -2.965
H10 -1.933 -1.917 1.384
H11 -1.800 -0.994 2.980
H12 -0.230 0.591 1.925
H13 -0.750 -1.249 -0.516
H14 1.893 2.075 -0.979

0.979 eV higher:
Positions:
C1 -1.509 -1.095 1.945
C2 -0.654 -0.232 1.373
C3 -0.295 -0.404 -0.015
C4 0.542 0.367 -0.751
C5 1.258 1.571 -0.238
O6 1.166 1.987 0.895
C7 0.829 0.076 -2.171
O8 1.557 0.709 -2.865
Br9 -0.346 -1.954 -3.203
H10 -1.933 -1.917 1.384
H11 -1.800 -0.994 2.980
H12 -0.230 0.591 1.925
H13 -0.750 -1.249 -0.516
H14 1.893 2.075 -0.979

# ClC(Cl)Cc1cccs1

1.109 eV higher:
Positions:
Cl1 2.669 -2.688 -0.618
C2 1.231 -1.673 -0.798
Cl3 -0.227 -2.697 -0.988
C4 1.260 -0.652 0.416
C5 0.183 0.369 0.314
C6 -1.147 0.337 0.783
C7 -1.912 1.334 0.409
C8 -1.305 2.267 -0.326
S9 0.388 1.804 -0.643
H10 1.375 -1.076 -1.698
H11 1.027 -1.365 1.355
H12 2.223 -0.215 0.471
H13 -1.507 -0.582 1.438
H14 -2.932 1.494 0.726
H15 -1.578 3.265 -0.862

Relaxed:
Positions:
Cl1 2.715 -2.687 -0.659
C2 1.282 -1.644 -0.777
Cl3 -0.182 -2.635 -0.894
C4 1.221 -0.708 0.422
C5 0.142 0.318 0.288
C6 -1.124 0.291 0.800
C7 -1.901 1.419 0.419
C8 -1.209 2.280 -0.383
S9 0.385 1.729 -0.668
H10 1.365 -1.100 -1.712
H11 1.062 -1.306 1.319
H12 2.198 -0.232 0.509
H13 -1.486 -0.515 1.422
H14 -2.924 1.583 0.723
H15 -1.546 3.208 -0.812

# N[C@@H](CC=O)B(O)O

1.011 eV higher:
Positions:
N1 0.716 0.236 -1.591
C2 0.751 -0.008 -0.081
C3 0.141 1.180 0.592
C4 -1.303 1.375 0.546
O5 -2.010 0.421 0.204
B6 -0.097 -1.275 0.228
O7 -0.003 -1.799 1.432
O8 -0.628 -2.061 -0.725
H9 1.277 -0.427 -1.919
H10 1.225 1.204 -1.828
H11 1.787 -0.176 0.283
H12 0.423 1.088 1.746
H13 0.621 2.148 0.302
H14 -1.709 2.300 0.821
H15 -0.556 -2.571 1.578
H16 -0.660 -1.556 -1.616

Relaxed:
Positions:
N1 0.735 0.261 -1.551
C2 0.764 -0.004 -0.101
C3 0.204 1.201 0.642
C4 -1.289 1.329 0.540
O5 -2.012 0.409 0.236
B6 -0.058 -1.330 0.212
O7 -0.058 -1.784 1.497
O8 -0.623 -2.076 -0.775
H9 1.280 -0.439 -2.039
H10 1.178 1.148 -1.758
H11 1.786 -0.152 0.269
H12 0.429 1.117 1.711
H13 0.667 2.135 0.308
H14 -1.719 2.313 0.794
H15 -0.589 -2.577 1.590
H16 -0.696 -1.551 -1.577

# O=C(O)CC[C@@H](F)CO

0.206 eV higher:
Positions:
O1 0.976 -1.633 0.801
C2 0.119 -1.036 1.429
O3 -0.620 -1.702 2.344
C4 -0.214 0.422 1.355
C5 0.412 1.184 0.203
C6 -0.325 1.061 -1.095
F7 0.211 1.997 -1.966
C8 -0.308 -0.316 -1.763
O9 0.988 -0.789 -1.988
H10 -0.266 -2.576 2.335
H11 0.068 0.794 2.300
H12 -1.277 0.498 1.342
H13 0.432 2.233 0.467
H14 1.452 0.841 0.080
H15 -1.360 1.360 -0.919
H16 -0.910 -0.988 -1.163
H17 -0.752 -0.213 -2.747
H18 1.325 -1.156 -1.087

Relaxed:
Positions:
O1 0.995 -1.602 0.777
C2 0.141 -1.049 1.427
O3 -0.591 -1.703 2.343
C4 -0.222 0.407 1.367
C5 0.421 1.180 0.223
C6 -0.330 1.064 -1.090
F7 0.220 1.997 -1.962
C8 -0.294 -0.297 -1.756
O9 1.003 -0.799 -1.951
H10 -0.279 -2.617 2.346
H11 0.087 0.824 2.327
H12 -1.311 0.482 1.351
H13 0.443 2.237 0.483
H14 1.452 0.859 0.077
H15 -1.377 1.349 -0.946
H16 -0.912 -0.988 -1.171
H17 -0.752 -0.197 -2.739
H18 1.305 -1.146 -1.105

# COC(=O)[C@@H]1C(=O)NC(=O)[C@H]1c1cccs1

Relaxed:
Positions:
C1 3.096 -2.457 -0.694
O2 1.919 -2.029 0.008
C3 1.072 -1.312 -0.722
O4 1.261 -0.972 -1.861
C5 -0.187 -0.998 0.054
C6 -1.227 -2.099 -0.169
O7 -1.055 -3.287 -0.130
N8 -2.430 -1.465 -0.405
C9 -2.358 -0.082 -0.489
O10 -3.294 0.652 -0.642
C11 -0.878 0.292 -0.396
C12 -0.614 1.508 0.426
C13 -0.189 2.728 -0.017
C14 -0.064 3.684 1.028
C15 -0.400 3.169 2.245
S16 -0.871 1.527 2.128
H17 3.659 -1.593 -1.039
H18 2.816 -3.070 -1.545
H19 3.668 -3.030 0.025
H20 0.042 -0.991 1.120
H21 -3.292 -1.972 -0.533
H22 -0.564 0.502 -1.423
H23 0.025 2.928 -1.056
H24 0.261 4.702 0.883
H25 -0.396 3.660 3.203

0.665 eV higher:
Positions:
C1 3.086 -2.437 -0.654
O2 1.919 -2.001 0.018
C3 1.044 -1.299 -0.722
O4 1.228 -0.901 -1.864
C5 -0.203 -0.978 0.101
C6 -1.174 -2.064 -0.152
O7 -1.038 -3.272 -0.132
N8 -2.437 -1.454 -0.426
C9 -2.369 -0.082 -0.541
O10 -3.318 0.602 -0.666
C11 -0.873 0.309 -0.343
C12 -0.614 1.526 0.399
C13 -0.174 2.726 -0.027
C14 -0.055 3.685 1.031
C15 -0.389 3.157 2.224
S16 -0.864 1.484 2.166
H17 3.716 -1.616 -1.031
H18 2.802 -3.052 -1.511
H19 3.717 -2.959 0.041
H20 0.063 -1.006 1.101
H21 -3.322 -1.980 -0.478
H22 -0.556 0.477 -1.413
H23 0.003 2.925 -1.008
H24 0.237 4.683 0.897
H25 -0.423 3.627 3.244

# COCCC(=O)[C@@H](O)Br

Relaxed:
Positions:
C1 -1.333 -1.052 -2.039
O2 -0.692 -0.778 -0.812
C3 -1.359 0.228 -0.083
C4 -0.567 0.454 1.192
C5 0.827 0.877 0.815
O6 1.101 1.997 0.448
C7 1.940 -0.155 0.846
O8 3.046 0.267 0.191
Br9 2.261 -0.394 2.814
H10 -1.370 -0.159 -2.670
H11 -0.754 -1.822 -2.540
H12 -2.352 -1.413 -1.876
H13 -2.383 -0.082 0.153
H14 -1.404 1.153 -0.668
H15 -0.544 -0.463 1.779
H16 -1.025 1.247 1.779
H17 1.628 -1.139 0.518
H18 2.982 1.235 0.156

3.933 eV higher:
Positions:
C1 -1.331 -1.134 -1.861
O2 -0.458 -0.616 -0.755
C3 -1.347 0.141 0.008
C4 -0.547 0.436 1.104
C5 0.764 0.821 0.800
O6 1.097 1.974 0.410
C7 2.011 -0.140 0.872
O8 2.933 0.227 0.156
Br9 2.372 -0.488 2.900
H10 -1.462 -0.225 -2.707
H11 -0.712 -1.872 -2.581
H12 -2.527 -1.357 -1.818
H13 -2.425 -0.095 0.126
H14 -1.447 1.084 -0.646
H15 -0.536 -0.400 1.576
H16 -1.189 1.150 1.748
H17 1.580 -1.042 0.537
H18 3.037 1.244 0.203

# C=CCC(=O)/C=C\[C@@H](O)CC(C)=O

Relaxed:
Positions:
C1 2.953 -3.141 1.791
C2 2.809 -2.315 0.757
C3 1.801 -2.501 -0.339
C4 0.798 -1.360 -0.329
O5 0.835 -0.481 -1.171
C6 -0.192 -1.381 0.768
C7 -1.317 -0.655 0.788
C8 -1.785 0.330 -0.238
O9 -3.189 0.439 -0.065
C10 -1.104 1.682 -0.045
C11 -1.541 2.701 -1.072
C12 -0.715 3.954 -1.166
O13 -2.505 2.518 -1.790
H14 2.339 -4.027 1.891
H15 3.690 -2.958 2.559
H16 3.439 -1.435 0.681
H17 2.285 -2.495 -1.314
H18 1.278 -3.448 -0.198
H19 0.004 -2.070 1.579
H20 -2.000 -0.773 1.621
H21 -1.545 -0.032 -1.240
H22 -3.482 1.048 -0.752
H23 -1.347 2.081 0.945
H24 -0.020 1.570 -0.098
H25 -1.220 4.688 -1.785
H26 0.250 3.704 -1.607
H27 -0.521 4.359 -0.173

11.953 eV higher:
Positions:
C1 2.978 -3.195 1.937
C2 2.803 -2.251 0.729
C3 1.881 -2.583 -0.428
C4 0.766 -1.462 -0.505
O5 0.766 -0.334 -1.287
C6 -0.176 -1.536 0.933
C7 -1.267 -0.719 0.755
C8 -1.816 0.298 -0.441
O9 -2.999 0.516 -0.080
C10 -1.180 1.542 -0.152
C11 -1.525 2.778 -0.998
C12 -0.784 4.124 -1.314
O13 -2.673 2.699 -1.878
H14 2.380 -4.077 1.849
H15 3.742 -3.106 2.663
H16 3.404 -1.362 0.759
H17 2.362 -2.404 -1.338
H18 1.433 -3.528 -0.131
H19 0.029 -2.077 1.469
H20 -2.051 -0.821 1.611
H21 -1.551 0.086 -1.385
H22 -3.532 0.968 -0.713
H23 -1.153 2.047 0.842
H24 0.011 1.579 0.034
H25 -1.321 4.874 -1.598
H26 0.332 3.575 -1.640
H27 -0.654 4.231 -0.044